**Geometry (computed, gas phase, Å, at the energy minimum)**

14
C6H4N2O2
C 0.312 1.817 0.386
C -0.990 1.376 0.503
H 0.564 2.845 0.594
C 0.929 -0.411 -0.262
H -1.784 2.046 0.803
C -0.431 -0.746 -0.109
O -2.187 -2.234 -0.158
C 1.288 0.901 -0.005
H -2.474 -1.335 0.110
N 2.695 -2.156 -0.988
H 2.322 1.195 -0.110
O -0.776 -2.019 -0.357
C 1.892 -1.387 -0.664
N -1.360 0.108 0.259
SMILES: N#Cc1cccnc1OO

25
C10H9N3O2S
H -0.014 0.929 5.651
N -0.791 -1.053 -2.274
H 1.434 1.721 2.828
C 0.267 0.457 1.453
C -0.794 -0.471 1.315
C 0.676 0.367 -0.929
S 2.700 1.884 -1.966
C 0.959 0.225 -3.316
C 0.993 0.862 0.357
H -2.468 -1.908 -1.040
H -0.463 -1.064 -4.291
H 1.454 0.490 -4.239
O 0.523 1.281 4.938
H 2.981 1.921 -3.272
C -0.128 -0.664 -3.343
N -2.069 -1.971 -0.111
C 1.366 0.752 -2.111
H -3.092 -2.756 1.262
C -1.106 -0.982 0.083
C -0.388 -0.553 -1.080
H 1.805 1.567 0.482
C 0.624 0.999 2.762
H -1.355 -0.771 2.186
O -3.117 -1.894 0.839
N 0.002 0.632 3.815
SMILES: O/N=C/c1cc(NO)c2nccc(S)c2c1

25
C10H13NS
H 1.055 -3.135 0.716
H 1.662 -0.033 -1.369
C 0.572 1.103 0.956
H 1.374 -1.664 -1.959
C 0.534 -0.421 1.187
H 1.454 1.364 0.372
C 1.537 -1.070 -1.060
N 2.715 -1.134 2.460
C 1.744 -0.826 1.913
H 0.675 1.598 1.922
H -4.023 2.323 -0.456
C 0.368 -1.250 -0.100
H -0.315 -0.645 1.839
S -2.203 1.522 0.957
H 0.146 2.243 -1.661
H -0.678 -2.859 0.914
H 2.467 -1.405 -0.600
C -2.958 2.170 -0.438
H -2.314 2.859 -2.376
C -2.048 2.441 -1.418
C -0.720 2.109 -1.030
C -0.641 1.599 0.236
H -0.028 -3.296 -0.666
C 0.166 -2.721 0.238
H -0.540 -0.872 -0.576
SMILES: CC(C)[C@@H](C#N)Cc1cccs1

20
C9H9NO
H 2.272 -0.023 -0.364
H 0.236 -1.418 -1.250
C -0.474 -0.602 -1.259
C 1.804 -0.339 0.563
C -0.477 0.357 -0.245
H -1.464 2.166 0.392
N -2.329 0.448 -2.371
C 2.148 -1.672 1.074
C -1.430 1.372 -0.340
C 0.224 0.757 2.093
H -1.423 -1.258 -3.069
C -2.321 1.370 -1.403
C 0.491 0.293 0.868
H -3.063 2.153 -1.489
H 1.428 -2.182 1.700
H -0.740 1.179 2.334
H 0.972 0.696 2.869
C -1.411 -0.515 -2.282
O 2.708 -0.491 1.648
H 2.850 -2.292 0.530
SMILES: C=C(c1ccncc1)[C@@H]1CO1